Enthalpies of isomers (computed, isolated molecules, 298.15 K)

**C9H18N2O3 (±0.03 eV)**

isomer	enthalpy above the lowest of these (eV)
CN[C@H]1C[C@@H](C)[C@H]([N+](=O)[O-])C[C@@H]1OC	4.357
CC(C)[C@H]1C[C@H]([N+](=O)[O-])CN[C@@H]1CO	4.013
CCOC(=O)[C@H]1COCCC[C@@H]1NN	2.716
CC(=O)N[C@H]1CCN[C@@](O)(CCO)C1	0.892
COC(=O)CNC(=O)NCC(C)(C)C	0.391
CC(=O)OCNC(=O)NCC(C)(C)C	0.081
CC(=O)NCNC(=O)OCC(C)(C)C	0.019
CC(=O)NCOC(=O)NCC(C)(C)C	0.000

**C12H14O (±0.01 eV)**

isomer	enthalpy above the lowest of these (eV)
O[C@H]1C[C@H]1/C=C\Cc1ccccc1	0.041
O[C@H]1C[C@H]1/C=C/Cc1ccccc1	0.029
O[C@H]1C[C@@H]1/C=C/Cc1ccccc1	0.025
O[C@H]1C[C@@H]1/C=C\Cc1ccccc1	0.000

**C10H17NO2 (±0.02 eV)**

isomer	enthalpy above the lowest of these (eV)
OCC/C=C/[C@H]1OCN[C@@H]2CC[C@@H]21	2.474
C1C[C@H]2CC[C@@H]3COCOC[C@]23N1	1.178
O=C(OC1CCCC1)[C@H]1CCNC1	0.376
CC(=O)N[C@]1(C)CC[C@@H]2CCO[C@@H]21	0.000

**C12H16N2O5 (±0.013 eV)**

isomer	enthalpy above the lowest of these (eV)
C[C@H]1CCC[C@H]([C@@H](C(=O)O)C(=O)c2nonc2O)C1	0.119
C[C@H]1CCC[C@H]([C@H](C(=O)O)C(=O)c2nonc2O)C1	0.058
C[C@H]1CCC[C@@H]([C@@H](C(=O)O)C(=O)c2nonc2O)C1	0.006
C[C@H]1CCC[C@@H]([C@H](C(=O)O)C(=O)c2nonc2O)C1	0.000

**C14H16N4O4S (±0.04 eV)**

isomer	enthalpy above the lowest of these (eV)
CS(=O)(=O)c1ccccc1/C=N/[C@]1(CN)COCc2onnc21	2.698
CCc1coc(N)c1[C@H](OC#N)c1cccc(S(N)(=O)=O)c1N	0.832
O=C(Nc1ccc2cnncc2c1)NS(=O)(=O)[C@H]1CCCCO1	0.216
CNc1cc(NS(=O)(=O)c2nccnc2C)ccc1C(=O)OC	0.000

**C10H8F3NO2 (±0.011 eV)**

isomer	enthalpy above the lowest of these (eV)
C/C(=C/[N+](=O)[O-])c1ccc(C(F)(F)F)cc1	0.064
C/C(=C\[N+](=O)[O-])c1ccc(C(F)(F)F)cc1	0.000

**C8H14O5S (±0.01 eV)**

isomer	enthalpy above the lowest of these (eV)
C[C@H](CS(C)(=O)=O)OC(=O)C[C@H]1CO1	0.027
C[C@H](CS(C)(=O)=O)OC(=O)C[C@@H]1CO1	0.000

**C7H11OP (±0.018 eV)**

isomer	enthalpy above the lowest of these (eV)
CC#C[C@H]1O[C@@H]1P(C)C	1.715
CC(=O)C1=C[C@H]1P(C)C	1.357
C#CCC(=O)CP(C)C	0.612
CP(C)C1=C[C@H](C=O)C1	0.576
CP(C)[C@H]1C=C(C=O)C1	0.536
CC#CC(=O)CP(C)C	0.502
CC(=O)CC#CP(C)C	0.365
C=CCC(=C=O)P(C)C	0.179
C=C/C=C/C(=O)P(C)C	0.064
CP(C)C1C=COC=C1	0.027
C=C/C=C(/C=O)P(C)C	0.016
CP(C)/C=C/C=C/C=O	0.000